Conformers of CC(C)(C)CC(=O)OCCCl (computed, gas phase, atoms numbered as in the SMILES, hydrogens last, ±0.4 kJ/mol):

conformer: shape | energy above the lowest (kJ/mol)
1: C1-C2-C5-C6 178°; C2-C5-C6-O7 80°; C5-C6-O8-C9 180°; C6-O8-C9-C10 -79°; O8-C9-C10-Cl11 -64° | 0.0
2: C1-C2-C5-C6 -175°; C2-C5-C6-O7 -77°; C5-C6-O8-C9 -179°; C6-O8-C9-C10 81°; O8-C9-C10-Cl11 175° | 1.0
3: C1-C2-C5-C6 -69°; C2-C5-C6-O7 74°; C5-C6-O8-C9 178°; C6-O8-C9-C10 -82°; O8-C9-C10-Cl11 -174° | 1.1
4: C1-C2-C5-C6 176°; C2-C5-C6-O7 80°; C5-C6-O8-C9 177°; C6-O8-C9-C10 83°; O8-C9-C10-Cl11 176° | 1.7
5: C1-C2-C5-C6 179°; C2-C5-C6-O7 84°; C5-C6-O8-C9 176°; C6-O8-C9-C10 -173°; O8-C9-C10-Cl11 68° | 1.9